Calculated conformers of O=C(O)[C@@H]1C[C@H](OC(F)(F)F)c2c1ccnc2Br (gas phase, atoms numbered as in the SMILES, hydrogens last, machine-learned potential, ±0.4 kJ/mol)

| conformer | shape | ΔE (kJ/mol) |
| --- | --- | --- |
| 1 | O1-C2-O3-H19 1°; O1-C2-C4-C5 -5°; C5-C6-O7-C8 93°; C6-O7-C8-F9 -177° | 0.0 |
| 2 | O1-C2-O3-H19 1°; O1-C2-C4-C5 14°; C5-C6-O7-C8 90°; C6-O7-C8-F9 -177° | 2.9 |
| 3 | O1-C2-O3-H19 0°; O1-C2-C4-C5 130°; C5-C6-O7-C8 91°; C6-O7-C8-F9 -177° | 5.1 |
| 4 | O1-C2-O3-H19 -1°; O1-C2-C4-C5 134°; C5-C6-O7-C8 172°; C6-O7-C8-F9 -52° | 8.4 |